Reaction enthalpies from bond strengths (computed, isolated molecules, 298.15 K, bond dissociation enthalpies in kcal/mol, from a machine-learned potential, ±0.7 kcal/mol)

C=CCC=CC(=O)CC(C)C + ammonia, N → CC(C)CC(=O)C=CCN + ethylene, C=C; broken C-C in C=CCC=CC(=O)CC(C)C 82.9, N-H in ammonia, N 107.2; formed C-N in CC(C)CC(=O)C=CCN 68.3, C-H in ethylene, C=C 110.5; ΔH 190.1 - 178.8 = 11.3 kcal/mol

CCOc1nc2nc(NC(C)=O)nnc2nc1C(F)(F)F + chlorine, ClCl → hydrogen chloride, Cl + CC(=O)Nc1nnc2nc(C(F)(F)F)c(OC(C)Cl)nc2n1; broken H-C in CCOc1nc2nc(NC(C)=O)nnc2nc1C(F)(F)F 97.9, Cl-Cl in chlorine, ClCl 57.8; formed H-Cl in hydrogen chloride, Cl 103.0, C-Cl in CC(=O)Nc1nnc2nc(C(F)(F)F)c(OC(C)Cl)nc2n1 82.1; ΔH 155.7 - 185.1 = -29.4 kcal/mol